# Deprotonation enthalpies (computed, isolated molecules, 298.15 K, machine-learned potential, ±0.5 kcal/mol)

## COC(C)(OC)B(O)O

ion formed: atom; deprotonation enthalpy (kcal/mol)
COC(C)(OC)B([O-])O: O; 358.2

## COC(C)(OC)C(=O)O

COC(C)(OC)C(=O)[O-]: O; 340.4

## COC(C)(OC)C(C)=O

[CH2-]C(=O)C(C)(OC)OC: C; 362.8